# Enthalpies of isomers of C13H15ClO2, calculated (gas phase, 298.15 K, ±1.1 kJ/mol)

| isomer | enthalpy above the lowest of these (kJ/mol) |
| --- | --- |
| C=C[C@@H](OC)OC/C=C\c1ccc(Cl)cc1 | 7.1 |
| C=C[C@@H](OC)OC/C=C/c1ccc(Cl)cc1 | 0.0 |